Calculated deprotonation enthalpies of Sc1c[nH]c(Cc2ccccc2)n1 (isolated molecules, 298.15 K, ±2 kJ/mol)

ion formed	atom	deprotonation enthalpy (kJ/mol)
Sc1c[n-]c(Cc2ccccc2)n1	N	1422
[S-]c1c[nH]c(Cc2ccccc2)n1	S	1452